Geometry and vibrations of FC(F)/C=C/C=N/S, C4H5F2NS (calculated, isolated molecules, Å, at the energy minimum)

13
FC(F)/C=C/C=N/S
H 2.12 -0.46 4.10
C -0.97 -0.35 -2.25
S 1.51 0.57 3.52
H 0.19 1.44 1.33
N 1.11 -0.27 2.11
C 0.08 -0.28 -0.02
H -0.65 -1.39 -2.28
F -2.32 -0.33 -2.40
F -0.44 0.29 -3.32
C -0.59 0.34 -0.99
H -0.88 1.38 -0.92
H 0.37 -1.32 -0.11
C 0.47 0.39 1.22

Harmonic vibrations (cm^-1): 54, 96, 98, 172, 248, 264, 313, 322, 478, 482, 519, 620, 790, 848, 961, 999, 1018, 1085, 1088, 1167, 1199, 1258, 1314, 1370, 1374, 1426, 1621, 1707, 2721, 3060, 3106, 3177, 3181
Zero-point energy: 228.1 kJ/mol
Entropy at 298.15 K (vibrations below 60 cm^-1 counted as 60): 392.3 J/(mol K)
Rotational constants (GHz): 7.791, 0.462, 0.451